Calculated reaction enthalpies from bond strengths (isolated molecules, 298.15 K, bond dissociation enthalpies in kcal/mol, ±0.5 kcal/mol)

OCCC1C=CC1 + hydrogen peroxide, OO → water, O + OCCC1C=C(O)C1: ΔH -70.7 kcal/mol
  broken: H-C in OCCC1C=CC1 111.1, O-O in hydrogen peroxide, OO 50.1
  formed: H-O in water, O 118.6, C-O in OCCC1C=C(O)C1 113.3

SC1=CC(Br)C1 + water, O → OC1C=C(S)C1 + hydrogen bromide, Br: ΔH 6.7 kcal/mol
  broken: C-Br in SC1=CC(Br)C1 62.1, O-H in water, O 118.6
  formed: C-O in OC1C=C(S)C1 86.8, Br-H in hydrogen bromide, Br 87.2